Calculated tautomers (isolated molecules, 298.15 K, ±1.2 to 4 kJ/mol):

| tautomer A | tautomer B | ΔH (A to B) (kJ/mol) | ΔG (A to B) (kJ/mol) |
| --- | --- | --- | --- |
| C#CC1CC(OC)C(=O)O1 | C#CC1CC(OC)=C(O)O1 | 113 | 110 |
| CS(=O)(=O)C1CNC(Cl)(CC(=O)Oc2nccnc2F)S1 | CS(=O)(=O)C1CNC(Cl)(C=C(O)Oc2nccnc2F)S1 | 81 | 83 |
| CC(C)c1ccc2nc(Br)[nH]c2c1 | CC(C)c1ccc2[nH]c(Br)nc2c1 | 0 | 0 |
| CC(=O)Nc1ncccc1S | C=C(O)N=c1[nH]cccc1S | 116 | 119 |
| CC(=O)Nc1ncccc1S | C=C(O)NC1=NC=CCC1=S | 171 | 173 |
| CC(=O)Nc1ncccc1S | CC(=O)N=c1[nH]cccc1S | 9 | 10 |
| CC(=O)Nc1ncccc1S | CC(=O)NC1=NC=CCC1=S | 106 | 105 |
| C=CC(=O)CF | C=CC(O)=CF | 27 | 31 |
| CN(c1cccc(S)c1)c1ccc2c(S(C)(=O)=O)nccc2c1 | CN(C1=CC=CC(=S)C1)c1ccc2c(S(C)(=O)=O)nccc2c1 | 96 | 97 |
| CS(=O)(=O)N1CCC(C=O)C1 | CS(=O)(=O)N1CCC(=CO)C1 | 39 | 38 |
| CC(=O)Oc1cccc(OCC(C)(C)C)c1 | C=C(O)Oc1cccc(OCC(C)(C)C)c1 | 102 | 104 |